Computed electron affinities of radicals (gas phase, 298.15 K, from a machine-learned potential, ±2 kJ/mol)

radical	anion	electron affinity (kJ/mol)
[C]#Cc1cccnc1S(C)(=O)=O	[C-]#Cc1cccnc1S(C)(=O)=O	377.3
C#Cc1cccnc1S([CH2])(=O)=O	C#Cc1cccnc1S([CH2-])(=O)=O	232.8
[NH]c1c[nH]c2cc(CO)ccc12	[NH-]c1c[nH]c2cc(CO)ccc12	114.5
NC1=C[N]c2cc(CO)ccc21	Nc1c[n-]c2cc(CO)ccc12	197.2
Nc1c[nH]c2cc(C[O])ccc12	Nc1c[nH]c2cc(C[O-])ccc12	201.8